Computed bond strengths of CC(=O)OCC(O)CC(C)(C)C (gas phase, 298.15 K, ±2 kJ/mol):

bond: radicals formed | bond dissociation enthalpy (kJ/mol)
O-H: CC(=O)OCC([O])CC(C)(C)C + [H] (hydrogen atom) | 447
C-H: [CH2]C(C)(C)CC(O)COC(C)=O + [H] (hydrogen atom) | 429
C-H: CC(=O)O[CH]C(O)CC(C)(C)C + [H] (hydrogen atom) | 418
C-H: CC(=O)OCC(O)[CH]C(C)(C)C + [H] (hydrogen atom) | 416
C-O: C[C]=O (acetyl radical) + CC(C)(C)CC(O)C[O] | 415
C-H: [CH2]C(=O)OCC(O)CC(C)(C)C + [H] (hydrogen atom) | 412
C-C: [CH3] (methyl radical) + CC(C)(C)CC(O)CO[C]=O | 395
C-O: CC(=O)OC[CH]CC(C)(C)C + [OH] (hydroxyl radical) | 395
C-O: CC([O])=O + [CH2]C(O)CC(C)(C)C | 379
C-H: CC(=O)OC[C](O)CC(C)(C)C + [H] (hydrogen atom) | 372
C-C: [CH2]C(O)COC(C)=O + C[C](C)C (tert-butyl radical) | 360
C-C: [CH2]OC(C)=O + CC(C)(C)C[CH]O | 360
C-C: C[C](C)CC(O)COC(C)=O + [CH3] (methyl radical) | 358
C-C: CC(=O)OC[CH]O + [CH2]C(C)(C)C | 341